Electron affinities of radicals (calculated, gas phase, 298.15 K, machine-learned potential, ±0.6 kcal/mol):

{"radical": "CC(C)[C]1CC(C(C)(C)C)CCC1=O", "anion": "CC(C)[C-]1CC(C(C)(C)C)CCC1=O", "electron_affinity_kcal_per_mol": 37.3}
{"radical": "CC(C)C1CC(C(C)(C)C)C[CH]C1=O", "anion": "CC(C)C1CC(C(C)(C)C)C[CH-]C1=O", "electron_affinity_kcal_per_mol": 39.5}
{"radical": "CC(C)[C]1CC(C(F)(F)F)CCC1=O", "anion": "CC(C)[C-]1CC(C(F)(F)F)CCC1=O", "electron_affinity_kcal_per_mol": 44.1}
{"radical": "CC(C)C1CC(C(F)(F)F)C[CH]C1=O", "anion": "CC(C)C1CC(C(F)(F)F)C[CH-]C1=O", "electron_affinity_kcal_per_mol": 51.0}
{"radical": "CC(C)[C]1CC(CO)CCC1=O", "anion": "CC(C)[C-]1CC(CO)CCC1=O", "electron_affinity_kcal_per_mol": 39.5}
{"radical": "CC(C)C1CC(C[O])CCC1=O", "anion": "CC(C)C1CC(C[O-])CCC1=O", "electron_affinity_kcal_per_mol": 53.9}
{"radical": "CC(C)C1CC(CO)C[CH]C1=O", "anion": "CC(C)C1CC(CO)C[CH-]C1=O", "electron_affinity_kcal_per_mol": 41.3}